## Computed proton affinities (isolated molecules, 298.15 K, machine-learned potential, ±0.5 kcal/mol)

### CN(C)CC(=O)CON=O

ion formed,atom,proton affinity (kcal/mol)
C[NH+](C)CC(=O)CON=O,N,226.6

### CN(C)CC(=O)CS(C)(=O)=O

ion formed,atom,proton affinity (kcal/mol)
C[NH+](C)CC(=O)CS(C)(=O)=O,N,229.2

### CN(C)CC(=O)C[N+](=O)[O-]

ion formed,atom,proton affinity (kcal/mol)
C[NH+](C)CC(=O)C[N+](=O)[O-],N,221.8